Isomers, computed (gas phase, 298.15 K, ±0.3 kcal/mol)

C8H15NO:

{"isomer": "C=CCC[C@H](C)NC(C)=O", "enthalpy_above_the_lowest_of_these_kcal_per_mol": 0.0}
{"isomer": "CCN(C=O)CC1CCC1", "enthalpy_above_the_lowest_of_these_kcal_per_mol": 15.1}

C11H11ClO3S:

{"isomer": "CS(=O)(=O)/C=C\\[C@H](C=O)c1ccc(Cl)cc1", "enthalpy_above_the_lowest_of_these_kcal_per_mol": 0.0}
{"isomer": "CS(=O)(=O)/C=C/[C@H](C=O)c1ccc(Cl)cc1", "enthalpy_above_the_lowest_of_these_kcal_per_mol": 0.0}

C15H24N6O:

{"isomer": "C(=N\\Cc1nnon1)/N1[C@H]2CCCC[C@H]2C[C@H]2CNCC[C@H]21", "enthalpy_above_the_lowest_of_these_kcal_per_mol": 0.0}
{"isomer": "C(=N\\Cc1nnon1)/N1[C@H]2CCCC[C@H]2C[C@@H]2CNCC[C@H]21", "enthalpy_above_the_lowest_of_these_kcal_per_mol": 5.8}
{"isomer": "C(=N/Cc1nnon1)/N1[C@H]2CCCC[C@@H]2C[C@H]2CNCC[C@H]21", "enthalpy_above_the_lowest_of_these_kcal_per_mol": 11.3}
{"isomer": "C(=N/Cc1nnon1)/N1[C@H]2CCCC[C@H]2C[C@@H]2CNCC[C@H]21", "enthalpy_above_the_lowest_of_these_kcal_per_mol": 15.6}

C10H17N3O3:

{"isomer": "CO[C@H]1CN(CCCc2nnco2)C[C@H]1O", "enthalpy_above_the_lowest_of_these_kcal_per_mol": 0.0}
{"isomer": "CO[C@H]1CN(CCCc2nnco2)C[C@@H]1O", "enthalpy_above_the_lowest_of_these_kcal_per_mol": 0.2}